# Calculated isomers of C12H16O (gas phase, 298.15 K, from a machine-learned potential, ±0.2 kcal/mol)

isomer: enthalpy above the lowest of these (kcal/mol)
- CC/C=C/OCCc1ccccc1: 0.0
- CC/C=C\OCCc1ccccc1: 0.4